Bond dissociation enthalpy by substituent, computed (isolated molecules, 298.15 K, machine-learned potential, ±0.02 eV):

substituent: molecule | product | bond dissociation enthalpy (eV)
- formyl: O=CC(S)NC(=O)c1ccccc1 | O=C[C](S)NC(=O)c1ccccc1 + [H] | 3.328
- methoxycarbonyl: COC(=O)C(S)NC(=O)c1ccccc1 | COC(=O)[C](S)NC(=O)c1ccccc1 + [H] | 3.495
- vinyl: C=CC(S)NC(=O)c1ccccc1 | C=C[C](S)NC(=O)c1ccccc1 + [H] | 3.497
- aminomethyl: NCC(S)NC(=O)c1ccccc1 | NC[C](S)NC(=O)c1ccccc1 + [H] | 3.965
- trifluoromethyl: O=C(NC(S)C(F)(F)F)c1ccccc1 | O=C(N[C](S)C(F)(F)F)c1ccccc1 + [H] | 3.973
- tert-butyl: CC(C)(C)C(S)NC(=O)c1ccccc1 | CC(C)(C)[C](S)NC(=O)c1ccccc1 + [H] | 3.984
- methyl: CC(S)NC(=O)c1ccccc1 | C[C](S)NC(=O)c1ccccc1 + [H] | 4.006
- acetoxy: CC(=O)OC(S)NC(=O)c1ccccc1 | CC(=O)O[C](S)NC(=O)c1ccccc1 + [H] | 4.199